# Enthalpies of homolysis of O=C(C(=O)C1CC1)c1ccco1 (computed, gas phase, 298.15 K, ±2 kJ/mol)

| bond | radicals formed | enthalpy of homolysis (kJ/mol) |
| --- | --- | --- |
| C-C | O=[C]c1ccco1 + O=[C]C1CC1 | 314.0 |
| C-C | O=[C]C(=O)c1ccco1 + [CH]1CC1 | 399.9 |
| C-C | O=[C]C(=O)C1CC1 + [c]1ccco1 | 440.9 |
| C-H | O=C([C]1CC1)C(=O)c1ccco1 + [H] (hydrogen atom) | 438.7 |
| C-H | O=C(C(=O)C1[CH]C1)c1ccco1 + [H] (hydrogen atom) | 458.6 |
| C-H | O=C(C(=O)C1CC1)c1[c]cco1 + [H] (hydrogen atom) | 501.8 |
| C-H | O=C(C(=O)C1CC1)c1c[c]co1 + [H] (hydrogen atom) | 503.0 |
| C-H | O=C(C(=O)C1CC1)c1cc[c]o1 + [H] (hydrogen atom) | 500.1 |